Heats of reaction, calculated (gas phase, 298.15 K, machine-learned potential, ±0.6 kcal/mol):

| reaction | ΔH (kcal/mol) | ΔG (kcal/mol) |
| --- | --- | --- |
| O=C(NCO)C(Cl)Cl + Cl (hydrogen chloride) → O=C(CCl)NCO + ClCl (chlorine) | 22.9 | 22.4 |
| O=C(CCl)NC(O)Cl + Cl (hydrogen chloride) → O=C(CCl)NCO + ClCl (chlorine) | 30.9 | 29.9 |
| NCS + O=C(O)CCl → O=C(CCl)NCS + O (water) | -9.0 | -7.3 |
| O=C(NCS)C(Cl)Cl + Cl (hydrogen chloride) → O=C(CCl)NCS + ClCl (chlorine) | 23.0 | 22.5 |
| O=C(CF)NC(Cl)Br + Cl (hydrogen chloride) → O=C(CF)NCBr + ClCl (chlorine) | 24.7 | 24.0 |
| O=C(CF)NCCl + Br (hydrogen bromide) → O=C(CF)NCBr + Cl (hydrogen chloride) | -2.1 | -2.0 |
| O=C(CF)NC(Cl)CO + Cl (hydrogen chloride) → O=C(CF)NCCO + ClCl (chlorine) | 31.2 | 31.0 |
| CC(=O)NCCO + CF (fluoromethane) → O=C(CF)NCCO + C (methane) | -4.3 | -2.4 |
| CCF + O=CNCF → O=C(CF)NCF + C (methane) | -6.8 | -4.9 |
| NCF + O=C(O)CF → O=C(CF)NCF + O (water) | -4.7 | -3.6 |
| CC(=O)NC[N+](=O)[O-] + CF (fluoromethane) → O=C(CF)NC[N+](=O)[O-] + C (methane) | -3.3 | -1.5 |
| CCF + O=CNC[N+](=O)[O-] → O=C(CF)NC[N+](=O)[O-] + C (methane) | -6.9 | -4.8 |